# Enthalpies of isomers, calculated (gas phase, 298.15 K)

## C18H30F2O2Si (±0.014 eV)

{"isomer": "CCO[C@@H](C)[Si](C)(C)C(F)(F)C1(C#C[C@@H]2CC[C@@H](OC)C2)CC1", "relative_enthalpy_ev": 0.086}
{"isomer": "CCO[C@@H](C)[Si](C)(C)C(F)(F)C1(C#C[C@H]2CC[C@@H](OC)C2)CC1", "relative_enthalpy_ev": 0.046}
{"isomer": "CCO[C@@H](C)[Si](C)(C)C(F)(F)C1(C#C[C@H]2CC[C@H](OC)C2)CC1", "relative_enthalpy_ev": 0.042}
{"isomer": "CCO[C@@H](C)[Si](C)(C)C(F)(F)C1(C#C[C@@H]2CC[C@H](OC)C2)CC1", "relative_enthalpy_ev": 0.000}

## C17H24N4O2S (±0.015 eV)

{"isomer": "CC(=O)N[C@@]12C[C@@H](OC3CC3)[C@H]1NCS[C@H]2[C@@H](C)c1ccnnc1", "relative_enthalpy_ev": 0.274}
{"isomer": "CC(=O)N[C@@]12C[C@@H](OC3CC3)[C@@H]1NCS[C@@H]2[C@H](C)c1ccnnc1", "relative_enthalpy_ev": 0.163}
{"isomer": "CC(=O)N[C@@]12C[C@@H](OC3CC3)[C@@H]1NCS[C@H]2[C@@H](C)c1ccnnc1", "relative_enthalpy_ev": 0.050}
{"isomer": "CC(=O)N[C@@]12C[C@@H](OC3CC3)[C@@H]1NCS[C@@H]2[C@@H](C)c1ccnnc1", "relative_enthalpy_ev": 0.000}

## C8H14O2 (±0.009 eV)

{"isomer": "C=CO[C@@H](/C=C\\C)CCO", "relative_enthalpy_ev": 0.069}
{"isomer": "C=CO[C@@H](/C=C/C)CCO", "relative_enthalpy_ev": 0.000}

## C10H21NO (±0.02 eV)

{"isomer": "CCC/N=C(\\CC(C)(C)C)OC", "relative_enthalpy_ev": 0.910}
{"isomer": "CC(=O)NCCCCCC(C)C", "relative_enthalpy_ev": 0.000}